Computed bonds broken and formed (gas phase, 298.15 K, bond dissociation enthalpies in kJ/mol, from a machine-learned potential, ±3 kJ/mol)

CC(=O)N1CCOC(c2ccccc2)C1 + hydrogen chloride (Cl) → acetyl chloride (CC(=O)Cl) + c1ccc(C2CNCCO2)cc1; broken C-N in CC(=O)N1CCOC(c2ccccc2)C1 379, Cl-H in hydrogen chloride (Cl) 431; formed C-Cl in acetyl chloride (CC(=O)Cl) 352, N-H in c1ccc(C2CNCCO2)cc1 396; ΔH 810 - 748 = 62 kJ/mol